## Geometry of COC(=O)[C@@H]1CC[C@@](C)(SC)CC1, C10H18O2S (calculated, isolated molecules, Å, at the energy minimum)

31
COC(=O)[C@@H]1CC[C@@](C)(SC)CC1 C10H18O2S
C -0.301 2.744 -4.080
O -0.745 2.136 -2.862
C 0.003 1.094 -2.455
O 0.956 0.688 -3.071
C -0.480 0.556 -1.133
C 0.085 1.426 -0.003
C -0.357 0.899 1.358
C 0.033 -0.568 1.578
C 1.544 -0.720 1.720
S -0.794 -1.008 3.149
C -0.353 -2.741 3.365
C -0.515 -1.414 0.423
C -0.072 -0.899 -0.945
H -0.989 3.560 -4.266
H 0.715 3.113 -3.969
H -0.329 2.023 -4.893
H -1.570 0.644 -1.115
H -0.254 2.455 -0.125
H 1.175 1.436 -0.075
H 0.068 1.511 2.156
H -1.445 0.983 1.433
H 2.062 -0.402 0.815
H 1.817 -1.759 1.899
H 1.907 -0.120 2.554
H -0.725 -3.355 2.549
H -0.841 -3.056 4.285
H 0.720 -2.875 3.479
H -1.607 -1.403 0.480
H -0.198 -2.451 0.541
H -0.517 -1.515 -1.728
H 1.008 -0.982 -1.064

Rotational constants (GHz): 2.025, 0.305, 0.293